## Calculated enthalpies of isomers (gas phase, 298.15 K)

### C8H11F5O (±1 kJ/mol)

isomer	relative enthalpy (kJ/mol)
FC(F)CCOC[C@H]1C[C@@H]1C(F)(F)F	0.0
FC(F)CCOC[C@H]1C[C@H]1C(F)(F)F	7.4

### C9H18O2 (±0.9 kJ/mol)

isomer	relative enthalpy (kJ/mol)
CO[C@H]1CCC[C@H](C(C)C)O1	0.0
CO[C@H]1CCC[C@@H](C(C)C)O1	3.2

### C9H7N3O2 (±3 kJ/mol)

isomer	relative enthalpy (kJ/mol)
N#Cc1ccc(C(N)=O)c(C(N)=O)c1	0.0
NC(=O)c1ccc2nc(C=O)[nH]c2c1	11.2
NC(=O)c1cc(-c2ccncc2)no1	183.5
Nc1ccc2ccc([N+](=O)[O-])cc2n1	286.9
Nc1ccc2ccc([N+](=O)[O-])nc2c1	317.7
C=Cc1nc2ccc([N+](=O)[O-])cc2[nH]1	348.0

### C13H13FS (±3 kJ/mol)

isomer	relative enthalpy (kJ/mol)
CC(C)c1ccc(-c2ccc(F)cc2)s1	0.0
F[C@H](Cc1ccccc1)Cc1cccs1	12.1
Fc1ccc(CCCc2cccs2)cc1	18.7
C#Cc1c(SC)cc2c(c1C)C[C@H](F)C2	141.8
C=C/C=C/S[C@H](C=C)c1ccc(F)cc1	180.1
C=CC(C=C)S/C=C/c1ccc(F)cc1	187.7